# Conformers (calculated, gas phase, atoms numbered as in the SMILES, hydrogens last, machine-learned potential, ±0.1 kcal/mol)

## C#C[C@@H]1CC[C@@H](S(=O)(=O)[C@@H]2C[C@@H](C(N)=O)NC[C@@]2(F)NC(C)=O)C1

conformer: shape | energy above the lowest (kcal/mol)
- 1: C5-C6-S7-O8 49°; C6-S7-C10-C11 76°; C11-C12-C13-N14 162°; C12-C13-N14-H36 -180°; C17-C18-N20-C21 -55°; S7 on C10 equatorial; C13 on C12 axial; F19 on C18 axial; N20 on C18 equatorial; hydrogen bond N20-H···O9 1.93 Å | 0.00
- 2: C5-C6-S7-O8 -164°; C6-S7-C10-C11 -65°; C11-C12-C13-N14 159°; C12-C13-N14-H36 -8°; C17-C18-N20-C21 -55°; S7 on C10 equatorial; C13 on C12 axial; F19 on C18 axial; N20 on C18 equatorial; hydrogen bond N20-H···O8 1.89 Å | 0.99
- 3: C5-C6-S7-O8 50°; C6-S7-C10-C11 79°; C11-C12-C13-N14 163°; C12-C13-N14-H36 -179°; C17-C18-N20-C21 -55°; S7 on C10 equatorial; C13 on C12 axial; F19 on C18 axial; N20 on C18 equatorial; hydrogen bond N20-H···O9 1.95 Å | 1.39
- 4: C5-C6-S7-O8 -59°; C6-S7-C10-C11 -92°; C11-C12-C13-N14 160°; C12-C13-N14-H36 -10°; C17-C18-N20-C21 73°; S7 on C10 equatorial; C13 on C12 axial; F19 on C18 axial; N20 on C18 equatorial | 1.95
- 5: C5-C6-S7-O8 45°; C6-S7-C10-C11 64°; C11-C12-C13-N14 160°; C12-C13-N14-H36 -10°; C17-C18-N20-C21 70°; S7 on C10 equatorial; C13 on C12 axial; F19 on C18 axial; N20 on C18 equatorial | 3.91

## C#C[C@@H]1CC[C@@H](S(=O)(=O)[C@@H]2C[C@H](C(N)=O)NC[C@]2(F)NC(C)=O)C1

- 1: C5-C6-S7-O8 -62°; C6-S7-C10-C11 -174°; C11-C12-C13-N14 -152°; C12-C13-N14-H36 -174°; C17-C18-N20-C21 48°; S7 on C10 equatorial; C13 on C12 equatorial; F19 on C18 equatorial; N20 on C18 axial; hydrogen bond N20-H···O8 1.93 Å | 0.00
- 2: C5-C6-S7-O8 52°; C6-S7-C10-C11 -89°; C11-C12-C13-N14 -145°; C12-C13-N14-H36 -1°; C17-C18-N20-C21 -23°; S7 on C10 equatorial; C13 on C12 equatorial; F19 on C18 equatorial; N20 on C18 axial; hydrogen bond N16-H···O23 2.00 Å; hydrogen bond N20-H···O8 2.17 Å | 2.74
- 3: C5-C6-S7-O8 -65°; C6-S7-C10-C11 -179°; C11-C12-C13-N14 22°; C12-C13-N14-H36 -178°; C17-C18-N20-C21 47°; S7 on C10 equatorial; C13 on C12 equatorial; F19 on C18 equatorial; N20 on C18 axial; hydrogen bond N20-H···O8 1.98 Å | 4.17
- 4: C5-C6-S7-O8 59°; C6-S7-C10-C11 -50°; C11-C12-C13-N14 -158°; C12-C13-N14-H36 179°; C17-C18-N20-C21 46°; hydrogen bond N16-H···O9 2.12 Å; hydrogen bond N20-H···O8 2.07 Å | 6.09
- 5: C5-C6-S7-O8 168°; C6-S7-C10-C11 -170°; C11-C12-C13-N14 -142°; C12-C13-N14-H36 -179°; C17-C18-N20-C21 48°; hydrogen bond N20-H···O8 1.91 Å | 6.49

## C#C[C@@H]1CC[C@@H](S(=O)(=O)[C@H]2C[C@H](C(N)=O)NC[C@@]2(F)NC(C)=O)C1

- 1: C5-C6-S7-O8 172°; C6-S7-C10-C11 113°; C11-C12-C13-N14 -163°; C12-C13-N14-H36 10°; C17-C18-N20-C21 1°; S7 on C10 equatorial; C13 on C12 axial; F19 on C18 equatorial; N20 on C18 axial; hydrogen bond N16-H···O23 2.10 Å; hydrogen bond N20-H···O9 2.02 Å | 0.00
- 2: C5-C6-S7-O8 59°; C6-S7-C10-C11 52°; C11-C12-C13-N14 -159°; C12-C13-N14-H36 8°; C17-C18-N20-C21 -21°; S7 on C10 equatorial; C13 on C12 axial; F19 on C18 equatorial; N20 on C18 axial; hydrogen bond N16-H···O23 2.28 Å; hydrogen bond N20-H···O9 1.99 Å | 0.51
- 3: C5-C6-S7-O8 -61°; C6-S7-C10-C11 129°; C11-C12-C13-N14 -162°; C12-C13-N14-H36 10°; C17-C18-N20-C21 -10°; S7 on C10 equatorial; C13 on C12 axial; F19 on C18 equatorial; N20 on C18 axial; hydrogen bond N16-H···O23 2.16 Å; hydrogen bond N20-H···O9 1.95 Å | 1.13
- 4: C5-C6-S7-O8 177°; C6-S7-C10-C11 -177°; C11-C12-C13-N14 28°; C12-C13-N14-H36 178°; C17-C18-N20-C21 -158°; S7 on C10 equatorial; C13 on C12 axial; F19 on C18 equatorial; N20 on C18 axial | 6.94

## CC(C)COC(=O)c1cccc(C#N)c1

- 1: C1-C2-C4-O5 62°; C2-C4-O5-C6 -179°; C4-O5-C6-O7 0°; O5-C6-C8-C9 179° | 0.00
- 2: C1-C2-C4-O5 179°; C2-C4-O5-C6 -84°; C4-O5-C6-O7 -1°; O5-C6-C8-C9 -2° | 0.23
- 3: C1-C2-C4-O5 -62°; C2-C4-O5-C6 178°; C4-O5-C6-O7 0°; O5-C6-C8-C9 1° | 0.29
- 4: C1-C2-C4-O5 -62°; C2-C4-O5-C6 173°; C4-O5-C6-O7 1°; O5-C6-C8-C9 178° | 0.30
- 5: C1-C2-C4-O5 -63°; C2-C4-O5-C6 179°; C4-O5-C6-O7 0°; O5-C6-C8-C9 0° | 0.55

## COC(=O)[C@@H]1C[C@@H](S)CO1

- 1: C1-O2-C3-O4 -1°; O2-C3-C5-C6 -92°; C6-C7-S8-H18 60° | 0.00
- 2: C1-O2-C3-O4 -1°; O2-C3-C5-C6 -87°; C6-C7-S8-H18 67° | 0.01
- 3: C1-O2-C3-O4 -1°; O2-C3-C5-C6 -91°; C6-C7-S8-H18 -77° | 0.42
- 4: C1-O2-C3-O4 -1°; O2-C3-C5-C6 91°; C6-C7-S8-H18 60° | 0.63
- 5: C1-O2-C3-O4 -1°; O2-C3-C5-C6 97°; C6-C7-S8-H18 -73° | 1.00

## COC(=O)[C@@H]1C[C@H](S)CO1

- 1: C1-O2-C3-O4 -1°; O2-C3-C5-C6 -83°; C6-C7-S8-H18 -61° | 0.00
- 2: C1-O2-C3-O4 -1°; O2-C3-C5-C6 -89°; C6-C7-S8-H18 -60° | 0.08
- 3: C1-O2-C3-O4 -2°; O2-C3-C5-C6 -83°; C6-C7-S8-H18 176° | 0.39
- 4: C1-O2-C3-O4 0°; O2-C3-C5-C6 86°; C6-C7-S8-H18 176° | 0.62
- 5: C1-O2-C3-O4 1°; O2-C3-C5-C6 114°; C6-C7-S8-H18 -69° | 0.81